**Torsional energies (computed, gas phase, the rest relaxed at each angle, atoms numbered as in the SMILES, hydrogens last, ±0.1 kcal/mol)**

**C=CC[C@@H]1CCCO1**

C2-C3-C4-C5 angle (degrees)  energy (kcal/mol)
0                            4.1
60                           1.1
120                          4.9
180                          0.0
240                          2.9
300                          0.1

**N=C/C=C/CF**

N1-C2-C3-C4 angle (degrees)  energy (kcal/mol)
0                            2.9
60                           3.6
120                          4.4
180                          0.0
240                          4.4
300                          3.6

**CC(=O)ON1CCCO1**

C1-C2-O4-N5 angle (degrees)  energy (kcal/mol)
0                            0.0
60                           5.2
120                          6.7
180                          2.1
240                          6.7
300                          5.2

**FC(F)[C@@H]1C=COC1**

F1-C2-C4-C5 angle (degrees)  energy (kcal/mol)
0                            4.9
60                           1.4
120                          6.0
180                          0.7
240                          4.2
300                          0.0

**C1=CC=CC(Oc2ccccc2)C=C1**

C5-O6-C7-C8 angle (degrees)  energy (kcal/mol)
0                            0.0
60                           2.5
120                          2.5
180                          0.0
240                          2.5
300                          2.5

**C[S@@](=O)CC#CC(F)(F)F**

C1-S2-C4-C5 angle (degrees)  energy (kcal/mol)
0                            3.4
60                           0.0
120                          3.5
180                          1.8
240                          5.1
300                          0.9